**Reaction thermochemistry (computed, isolated molecules, 298.15 K, from a machine-learned potential, ±3 kJ/mol)**

reaction	type	heat of reaction (kJ/mol)	ΔG (kJ/mol)	log10 K
COC(=O)c1ncc(O)cn1 + ClCl -> O=C(OCCl)c1ncc(O)cn1 + Cl	chlorination of a saturated carbon	-117	-114	20.0
COC(=O)c1ncc(O)cn1 + C -> COC=O + Cc1ncc(O)cn1	exchange of groups with methane	5	-7	1.2